Reaction enthalpies from bond strengths (calculated, isolated molecules, 298.15 K, bond dissociation enthalpies in kcal/mol, machine-learned potential, ±0.6 kcal/mol)

COCC(O)(Cc1ccc(C#N)cc1)OC + Cl → COCC(O)(Cc1ccc(C#N)cc1)OCCl + [H][H]: ΔH 13.0 kcal/mol
  broken: C-H in COCC(O)(Cc1ccc(C#N)cc1)OC 97.0, Cl-H in Cl 103.0
  formed: C-Cl in COCC(O)(Cc1ccc(C#N)cc1)OCCl 82.9, H-H in [H][H] 104.1